A relaxed molecule, calculated positions (Å). Atoms in no particular order

{"atoms": ["C", "H", "H", "H", "H", "C", "N", "H", "H", "H", "C", "H", "C", "H", "H", "C", "O", "H", "C", "C", "H", "H", "C", "C", "H", "H", "O", "C", "C", "H", "O", "N"],
 "positions": [[-1.403, 1.207, -2.655], [1.986, 1.156, 0.247], [-1.214, 4.374, -1.478], [1.849, -4.512, 0.095], [-2.402, 4.179, -3.562], [1.019, 0.657, 0.223], [-2.557, 3.192, -3.434], [-1.889, 0.622, -3.426], [2.18, -1.082, 2.316], [-0.365, -0.473, -1.828], [1.32, -3.956, 0.86], [-1.417, 0.378, 1.062], [-0.164, 2.69, -0.668], [1.18, -0.385, -0.06], [-0.965, 0.344, 2.802], [-0.544, 0.592, -1.752], [3.222, -2.515, 0.694], [0.347, -3.643, 0.484], [2.157, -2.756, 1.228], [0.093, 1.321, -0.751], [-0.064, -2.929, 2.767], [0.314, 3.274, 0.107], [-0.664, 0.072, 1.788], [-1.024, 3.312, -1.558], [0.226, -1.37, 3.564], [-2.671, 2.723, -4.317], [-0.572, -1.325, 1.667], [0.294, -1.915, 2.621], [-1.651, 2.576, -2.569], [1.157, -4.593, 1.728], [0.55, 0.729, 1.578], [1.67, -1.945, 2.224]]}

Bonds of each atom but hydrogen, with their lengths:
C1: H8 1.083, C16 1.390, C29 1.394
C6: H2 1.088, H14 1.092, C20 1.499, O31 1.436
N7: H5 1.007, H26 1.006, C29 1.396
C11: H4 1.084, H18 1.089, C19 1.509, H30 1.089
C13: C20 1.395, H22 1.082, C24 1.385
C16: C1 1.390, H10 1.083, C20 1.393
O17: C19 1.216
C19: C11 1.509, O17 1.216, N32 1.374
C20: C6 1.499, C13 1.395, C16 1.393
C23: H12 1.090, H15 1.092, O27 1.405, O31 1.396
C24: H3 1.082, C13 1.385, C29 1.399
O27: C23 1.405, C28 1.417
C28: H21 1.085, H25 1.091, O27 1.417, N32 1.432
C29: C1 1.394, N7 1.396, C24 1.399
O31: C6 1.436, C23 1.396
N32: H9 1.007, C19 1.374, C28 1.432

Double bond: O17=C19
Aromatic bonds: C1:C16, C1:C29, C13:C20, C13:C24, C16:C20, C24:C29

SMILES: CC(=O)NCOCOCc1ccc(N)cc1

Atoms in the order of the SMILES: C11, C19, O17, N32, C28, O27, C23, O31, C6, C20, C16, C1, C29, N7, C24, C13